## Computed bond dissociation enthalpies of C#CCCN(C=O)CCC=C (gas phase, 298.15 K, machine-learned potential, ±0.5 kcal/mol)

bond	radicals formed	bond dissociation enthalpy (kcal/mol)
C-C	C#CCCN([CH2])C=O + [CH2]C=C (allyl radical)	68.9
C-C	C#C[CH2] + [CH2]N(C=O)CCC=C	72.0
C-H	C#CCCN(C=O)C[CH]C=C + [H] (hydrogen atom)	87.0
C-H	C#C[CH]CN(C=O)CCC=C + [H] (hydrogen atom)	89.4
C-N	C#CCC[N]CCC=C + [CH]=O (formyl radical)	94.0
C-H	C#CCCN([CH]CC=C)C=O + [H] (hydrogen atom)	94.7
C-N	C#CCC[N]C=O + [CH2]CC=C	94.8
C-H	C#CC[CH]N(C=O)CCC=C + [H] (hydrogen atom)	94.8
C-H	C#CCCN([C]=O)CCC=C + [H] (hydrogen atom)	94.9
C-N	C#CC[CH2] + C=CCC[N]C=O	95.2
C-C	C#CCCN(C=O)C[CH2] + [CH]=C (vinyl radical)	101.8
C-H	C#CCCN(C=O)CC[C]=C + [H] (hydrogen atom)	108.0
C-H	[CH]=CCCN(C=O)CCC#C + [H] (hydrogen atom)	111.8
C-C	[C]#C + [CH2]CN(C=O)CCC=C	125.8
C-H	[C]#CCCN(C=O)CCC=C + [H] (hydrogen atom)	133.1